## Proton affinities (calculated, isolated molecules, 298.15 K, ±0.5 kcal/mol)

### CCc1c(F)ccnc1C(O)Br

ion formed: atom | proton affinity (kcal/mol)
CCc1c(F)cc[nH+]c1C(O)Br: N | 221.1

### NCc1cc2cccc(Br)c2[nH]1

[NH3+]Cc1cc2cccc(Br)c2[nH]1: N | 214.9

### CC(=O)NCNS(=O)(=O)CC(=O)O

CC(=[OH+])NCNS(=O)(=O)CC(=O)O: O | 215.2
CC(=O)NCNS(=O)(=O)CC(O)=[OH+]: O | 205.4

### CCC=CC=CN

CCC=CC=C[NH3+]: N | 212.0

### O=CC(C=CC(=O)O)C(F)(F)F

O=CC(C=CC(O)=[OH+])C(F)(F)F: O | 198.7

### CN(C)c1nccc(C(=O)O)n1

CN(C)c1nccc(C(=O)O)[nH+]1: N | 224.4
CN(C)c1nc(C(=O)O)cc[nH+]1: N | 219.6
C[NH+](C)c1nccc(C(=O)O)n1: N | 212.7
CN(C)c1nccc(C(O)=[OH+])n1: O | 203.6

### O=CCOC=CCc1ccccc1

[OH+]=CCOC=CCc1ccccc1: O | 199.4
O=CC[OH+]C=CCc1ccccc1: O | 195.7

### COCC(O)(Cc1ccc(C#N)cc1)OC

COCC(O)(Cc1ccc(C#N)cc1)[OH+]C: O | 202.3
COCC(O)(Cc1ccc(C#[NH+])cc1)OC: N | 199.1
COCC([OH2+])(Cc1ccc(C#N)cc1)OC: O | 199.1
COC(O)(C[OH+]C)Cc1ccc(C#N)cc1: O | 197.4